**Bond dissociation enthalpy by substituent, computed (gas phase, 298.15 K, ±2 kJ/mol)**

| substituent | molecule | product | bond dissociation enthalpy (kJ/mol) |
| --- | --- | --- | --- |
| benzyl | CC(C)(C)c1cnc(Cc2ccccc2)cn1 | CC(C)(C)c1cnc(Cc2ccccc2)[c]n1 + [H] | 444.1 |
| hydroxymethyl | CC(C)(C)c1cnc(CO)cn1 | CC(C)(C)c1cnc(CO)[c]n1 + [H] | 444.2 |
| cyclopropyl | CC(C)(C)c1cnc(C2CC2)cn1 | CC(C)(C)c1cnc(C2CC2)[c]n1 + [H] | 444.2 |
| isopropyl | CC(C)c1cnc(C(C)(C)C)cn1 | CC(C)c1[c]nc(C(C)(C)C)cn1 + [H] | 444.7 |
| mercapto | CC(C)(C)c1cnc(S)cn1 | CC(C)(C)c1cnc(S)[c]n1 + [H] | 445.2 |
| acetamido | CC(=O)Nc1cnc(C(C)(C)C)cn1 | CC(=O)Nc1[c]nc(C(C)(C)C)cn1 + [H] | 452.8 |
| nitro | CC(C)(C)c1cnc([N+](=O)[O-])cn1 | CC(C)(C)c1cnc([N+](=O)[O-])[c]n1 + [H] | 454.5 |
| methylsulfonyl | CC(C)(C)c1cnc(S(C)(=O)=O)cn1 | CC(C)(C)c1cnc(S(C)(=O)=O)[c]n1 + [H] | 457.2 |

| substituent | molecule | product | bond dissociation enthalpy (kJ/mol) |
| --- | --- | --- | --- |
| aminomethyl | CCc1ccc2cccc(CN)c2c1 | CCc1ccc2c[c]cc(CN)c2c1 + [H] | 471.3 |
| hydroxy | CCc1ccc2cccc(O)c2c1 | CCc1ccc2c[c]cc(O)c2c1 + [H] | 471.8 |
| bromo | CCc1ccc2cccc(Br)c2c1 | CCc1ccc2c[c]cc(Br)c2c1 + [H] | 472.8 |
| ethynyl | C#Cc1cccc2ccc(CC)cc12 | C#Cc1c[c]cc2ccc(CC)cc12 + [H] | 473.0 |
| acetyl | CCc1ccc2cccc(C(C)=O)c2c1 | CCc1ccc2c[c]cc(C(C)=O)c2c1 + [H] | 473.1 |
| methylsulfonyl | CCc1ccc2cccc(S(C)(=O)=O)c2c1 | CCc1ccc2c[c]cc(S(C)(=O)=O)c2c1 + [H] | 474.6 |
| cyano | CCc1ccc2cccc(C#N)c2c1 | CCc1ccc2c[c]cc(C#N)c2c1 + [H] | 475.3 |
| nitro | CCc1ccc2cccc([N+](=O)[O-])c2c1 | CCc1ccc2c[c]cc([N+](=O)[O-])c2c1 + [H] | 476.0 |

| substituent | molecule | product | bond dissociation enthalpy (kJ/mol) |
| --- | --- | --- | --- |
| azido | CCCCC(C)N=[N+]=[N-] | [CH2]CCC + C[CH]N=[N+]=[N-] | 339.3 |
| amino | CCCCC(C)N | [CH2]CCC + C[CH]N | 342.6 |
| acetamido | CCCCC(C)NC(C)=O | [CH2]CCC + C[CH]NC(C)=O | 347.9 |
| cyclopropyl | CCCCC(C)C1CC1 | [CH2]CCC + C[CH]C1CC1 | 359.1 |
| nitro | CCCCC(C)[N+](=O)[O-] | [CH2]CCC + C[CH][N+](=O)[O-] | 365.0 |
| aminomethyl | CCCCC(C)CN | [CH2]CCC + C[CH]CN | 365.7 |
| hydroxymethyl | CCCCC(C)CO | [CH2]CCC + C[CH]CO | 365.8 |
| chloro | CCCCC(C)Cl | [CH2]CCC + C[CH]Cl | 368.5 |